Bond dissociation enthalpy by substituent, calculated (isolated molecules, 298.15 K, ±0.5 kcal/mol)

substituent: molecule | product | bond dissociation enthalpy (kcal/mol)
- tert-butyl: CCc1nccc(C(C)(C)C)n1 | CCc1nc[c]c(C(C)(C)C)n1 + [H] | 113.4
- amino: CCc1nccc(N)n1 | CCc1nc[c]c(N)n1 + [H] | 114.3
- hydroxymethyl: CCc1nccc(CO)n1 | CCc1nc[c]c(CO)n1 + [H] | 114.7
- acetoxy: CCc1nccc(OC(C)=O)n1 | CCc1nc[c]c(OC(C)=O)n1 + [H] | 114.8
- hydroxy: CCc1nccc(O)n1 | CCc1nc[c]c(O)n1 + [H] | 116.2

- phenyl: C(#CCc1ccccc1)CCc1ccccc1 | C(#CCCc1ccccc1)[CH]c1ccccc1 + [H] | 77.2
- mercapto: SCC#CCCc1ccccc1 | S[CH]C#CCCc1ccccc1 + [H] | 83.3
- carbamoyl: NC(=O)CC#CCCc1ccccc1 | NC(=O)[CH]C#CCCc1ccccc1 + [H] | 85.8
- methyl: CCC#CCCc1ccccc1 | C[CH]C#CCCc1ccccc1 + [H] | 88.3
- aminomethyl: NCCC#CCCc1ccccc1 | NC[CH]C#CCCc1ccccc1 + [H] | 89.6

- amino: NCC(=O)C(=O)CCCl | N[CH]C(=O)C(=O)CCCl + [H] | 71.0
- 4-methoxyphenyl: COc1ccc(CC(=O)C(=O)CCCl)cc1 | COc1ccc([CH]C(=O)C(=O)CCCl)cc1 + [H] | 80.3
- dimethylphosphino: CP(C)CC(=O)C(=O)CCCl | CP(C)[CH]C(=O)C(=O)CCCl + [H] | 86.4
- acetyl: CC(=O)CC(=O)C(=O)CCCl | CC(=O)[CH]C(=O)C(=O)CCCl + [H] | 93.1
- H: CC(=O)C(=O)CCCl | [CH2]C(=O)C(=O)CCCl + [H] | 95.1